Molecules in contact, computed (isolated molecules, best geometry found, against the relaxed molecules far apart, ±0.004 eV)

pair: binding energy (eV) | closest contact
CC(N)(N)C#N with CF: 0.261 | H···F 2.25 Å
C=CC/C=N/O with C1CCOC1: 0.405 | H···O 1.77 Å
O=C[O-] with O: 0.841 | O···H 1.98 Å

18
CC(N)(N)C#N and CF, binding energy 0.261 eV
C -1.48 -0.80 1.88
C -0.72 -0.38 0.63
N -1.48 0.63 -0.07
N -0.50 -1.56 -0.19
C 0.57 0.24 1.04
N 1.60 0.67 1.34
H -1.65 0.06 2.52
H -0.93 -1.55 2.44
H -2.44 -1.22 1.58
H -0.98 0.90 -0.91
H -2.35 0.22 -0.37
H 0.08 -1.32 -0.99
H -0.00 -2.28 0.33
C 2.12 1.32 -1.84
F 0.95 0.57 -2.02
H 2.81 0.73 -1.24
H 2.53 1.54 -2.81
H 1.86 2.23 -1.30

7
O=C[O-] and O, binding energy 0.841 eV
O -0.71 -0.67 0.84
C 0.44 -0.96 0.44
O 1.18 -0.36 -0.37
H 0.87 -1.90 0.88
O -0.76 1.66 -0.76
H 0.09 1.22 -0.90
H -1.11 1.01 -0.13